Geometry (computed, gas phase, Å, at the energy minimum)

28
C9H12F3NO3
C -0.6688 1.8309 -0.6363
H 0.2087 1.6062 1.9434
H 2.1424 -1.2816 -0.6123
C 1.1732 0.3389 0.4672
C 0.5797 0.5862 1.8553
F -3.0377 -2.3844 -0.5102
H 2.5476 -1.1914 1.0995
F -1.0743 -3.1770 -0.1847
H 1.3620 0.4499 2.6027
H -0.5363 -1.3547 -1.5699
C 1.7355 -1.0798 0.3810
H 3.0676 1.2025 1.0267
O -1.4450 -1.0282 0.2702
C -0.9031 -0.5315 -0.9635
H -2.5144 2.2880 -1.5499
C -2.0178 0.2471 -1.6805
O -0.3682 2.9081 -0.1953
H 2.8104 1.1445 -0.7172
C 0.1490 0.5405 -0.6675
N -1.8579 1.5642 -1.3047
O -2.8759 -0.1906 -2.3975
H 0.7237 0.6232 -1.5991
C -1.9592 -2.2747 0.2541
F -2.2852 -2.5813 1.4961
H 0.9847 -1.8343 0.6072
H 1.9666 2.3552 0.2619
H -0.2289 -0.1032 2.0818
C 2.3215 1.3274 0.2418

Structure: CC(C)(C)[C@@H]1C(=O)NC(=O)[C@@H]1OC(F)(F)F